Relaxed molecules, computed positions (bohr). Atoms in the order of the SMILES, hydrogens last

CCOC(=S)CC(C)=O

19
CCOC(=S)CC(C)=O
C -3.189 -4.481 0.309
C -0.493 -3.781 -0.279
O -0.497 -1.163 -1.013
C 1.698 -0.051 -1.519
S 4.470 -1.386 -1.385
C 1.230 2.667 -2.192
C 0.079 4.169 -0.011
C 1.264 3.828 2.550
O -1.658 5.602 -0.381
H -3.919 -3.331 1.847
H -3.280 -6.457 0.868
H -4.389 -4.210 -1.338
H 0.296 -4.887 -1.826
H 0.752 -3.997 1.347
H 3.020 3.537 -2.711
H -0.078 2.778 -3.776
H 3.300 4.121 2.436
H 0.972 1.895 3.198
H 0.421 5.142 3.879

C[Si](C)(C)/C=N\C(=O)CC(F)(F)F

25
C[Si](C)(C)/C=N\C(=O)CC(F)(F)F
C -0.924 -1.027 2.791
Si 1.089 1.784 2.125
C 3.659 2.027 4.526
C -0.787 4.752 1.992
C 2.835 1.379 -1.014
N 2.081 0.357 -3.076
C -0.423 -0.488 -3.283
O -2.234 0.879 -3.042
C -0.566 -3.235 -4.062
C -3.210 -4.266 -4.246
F -4.577 -3.102 -6.007
F -4.453 -4.098 -2.054
F -3.126 -6.726 -4.864
H -2.591 -1.101 1.587
H -1.564 -0.947 4.751
H 0.126 -2.788 2.565
H 4.808 0.317 4.585
H 4.912 3.616 4.128
H 2.868 2.315 6.407
H -1.713 5.097 3.801
H -2.226 4.612 0.528
H 0.408 6.380 1.574
H 4.769 2.101 -1.110
H 0.351 -3.458 -5.891
H 0.486 -4.380 -2.710